# Bonds broken and formed, calculated (gas phase, 298.15 K, bond dissociation enthalpies in kJ/mol, ±3 kJ/mol)

COc1nc2ccc(C3CC3)cc2[nH]1 + CCl -> C + COc1nc2ccc(C3(Cl)CC3)cc2[nH]1; broken H-C in COc1nc2ccc(C3CC3)cc2[nH]1 405.9, C-Cl in CCl 349.7; formed H-C in C 438.0, C-Cl in COc1nc2ccc(C3(Cl)CC3)cc2[nH]1 338.7; ΔH 755.6 - 776.7 = -21.1 kJ/mol

COc1nc2ccc(Cc3ccccc3)cc2[nH]1 + [H][H] -> C + Oc1nc2ccc(Cc3ccccc3)cc2[nH]1; broken C-O in COc1nc2ccc(Cc3ccccc3)cc2[nH]1 242.3, H-H in [H][H] 435.4; formed C-H in C 438.0, O-H in Oc1nc2ccc(Cc3ccccc3)cc2[nH]1 334.3; ΔH 677.7 - 772.3 = -94.6 kJ/mol

COc1nc2ccc(N)cc2[nH]1 + S -> COc1nc2ccc(S)cc2[nH]1 + N; broken C-N in COc1nc2ccc(N)cc2[nH]1 430.4, S-H in S 380.5; formed C-S in COc1nc2ccc(S)cc2[nH]1 367.2, N-H in N 448.6; ΔH 810.9 - 815.8 = -4.9 kJ/mol

COc1nc2ccc(NC(C)=O)cc2[nH]1 + [H][H] -> CC(=O)Nc1ccc2nc(O)[nH]c2c1 + C; broken O-C in COc1nc2ccc(NC(C)=O)cc2[nH]1 237.0, H-H in [H][H] 435.4; formed O-H in CC(=O)Nc1ccc2nc(O)[nH]c2c1 329.5, C-H in C 438.0; ΔH 672.4 - 767.5 = -95.1 kJ/mol

COc1nc2ccc(OC(C)=O)cc2[nH]1 + S -> CS + COc1nc2ccc(OC=O)cc2[nH]1; broken C-C in COc1nc2ccc(OC(C)=O)cc2[nH]1 388.4, S-H in S 380.5; formed C-S in CS 311.1, C-H in COc1nc2ccc(OC=O)cc2[nH]1 407.9; ΔH 768.9 - 719.0 = 49.9 kJ/mol